**Reaction energies (computed, gas phase, 298.15 K, ±3 kJ/mol)**

| reaction | heat of reaction (kJ/mol) | Gibbs energy of reaction (kJ/mol) | log10 K |
| --- | --- | --- | --- |
| COC1(CCO)CCCC(Cl)C(CO)C1 → C=CC1(OC)CCCC(Cl)C(CO)C1 + water (O) | 46 | -3 | 0.6 |